# Computed effects of one substituent (gas phase, 298.15 K, machine-learned potential, ±0.5 kcal/mol)

## Bond dissociation enthalpy

| substituent | molecule | product | bond dissociation enthalpy (kcal/mol) |
| --- | --- | --- | --- |
| carboxy | NC(=O)CC(=O)C(=O)O | N[C]=O + [CH2]C(=O)C(=O)O | 78.3 |
| H | NC(=O)CC=O | N[C]=O + [CH2]C=O | 80.5 |
| fluoromethyl | NC(=O)CC(=O)CF | N[C]=O + [CH2]C(=O)CF | 80.5 |
| methoxymethyl | COCC(=O)CC(N)=O | [CH2]C(=O)COC + N[C]=O | 81.0 |
| cyanomethyl | N#CCC(=O)CC(N)=O | [CH2]C(=O)CC#N + N[C]=O | 81.0 |
| bromo | NC(=O)CC(=O)Br | N[C]=O + [CH2]C(=O)Br | 81.4 |
| chloro | NC(=O)CC(=O)Cl | N[C]=O + [CH2]C(=O)Cl | 81.6 |
| oxiranyl | NC(=O)CC(=O)C1CO1 | N[C]=O + [CH2]C(=O)C1CO1 | 81.9 |
| 2-oxopropyl | CC(=O)CC(=O)CC(N)=O | [CH2]C(=O)CC(C)=O + N[C]=O | 82.2 |
| ethyl | CCC(=O)CC(N)=O | [CH2]C(=O)CC + N[C]=O | 82.8 |
| hydroxy | NC(=O)CC(=O)O | N[C]=O + [CH2]C(=O)O | 83.7 |
| amino | NC(=O)CC(N)=O | N[C]=O + [CH2]C(N)=O | 86.0 |

| substituent | molecule | product | bond dissociation enthalpy (kcal/mol) |
| --- | --- | --- | --- |
| amino | CC(C)CNCN | CC(C)[CH]NCN + [H] | 91.1 |
| acetamido | CC(=O)NCNCC(C)C | CC(=O)NCN[CH]C(C)C + [H] | 91.4 |
| cyclopropyl | CC(C)CNCC1CC1 | CC(C)[CH]NCC1CC1 + [H] | 91.8 |
| dimethylamino | CC(C)CNCN(C)C | CC(C)[CH]NCN(C)C + [H] | 91.9 |
| methyl | CCNCC(C)C | CCN[CH]C(C)C + [H] | 92.0 |
| vinyl | C=CCNCC(C)C | C=CCN[CH]C(C)C + [H] | 92.3 |
| carboxy | CC(C)CNCC(=O)O | CC(C)[CH]NCC(=O)O + [H] | 92.5 |
| methoxycarbonyl | COC(=O)CNCC(C)C | COC(=O)CN[CH]C(C)C + [H] | 92.6 |
| hydroxymethyl | CC(C)CNCCO | CC(C)[CH]NCCO + [H] | 92.6 |
| trifluoromethyl | CC(C)CNCC(F)(F)F | CC(C)[CH]NCC(F)(F)F + [H] | 92.8 |
| ethynyl | C#CCNCC(C)C | C#CCN[CH]C(C)C + [H] | 93.3 |
| bromo | CC(C)CNCBr | CC(C)[CH]NCBr + [H] | 93.9 |

## Hydrolysis of the C(=O)-N bond with O

| substituent | molecule | product | reaction enthalpy (kcal/mol) |
| --- | --- | --- | --- |
| methoxy | COCOC(=O)NCF | COCOC(=O)O + NCF | 3.4 |
| dimethylamino | CN(C)COC(=O)NCF | CN(C)COC(=O)O + NCF | 3.9 |
| cyclopropyl | O=C(NCF)OCC1CC1 | NCF + O=C(O)OCC1CC1 | 4.0 |
| methyl | CCOC(=O)NCF | CCOC(=O)O + NCF | 4.2 |
| phenyl | O=C(NCF)OCc1ccccc1 | NCF + O=C(O)OCc1ccccc1 | 4.4 |
| methylthio | CSCOC(=O)NCF | CSCOC(=O)O + NCF | 4.5 |
| ethynyl | C#CCOC(=O)NCF | C#CCOC(=O)O + NCF | 4.7 |
| hydroxy | O=C(NCF)OCO | NCF + O=C(O)OCO | 4.7 |
| fluoro | O=C(NCF)OCF | NCF + O=C(O)OCF | 4.8 |
| acetyl | CC(=O)COC(=O)NCF | CC(=O)COC(=O)O + NCF | 4.9 |
| bromo | O=C(NCF)OCBr | NCF + O=C(O)OCBr | 5.0 |
| nitro | O=C(NCF)OC[N+](=O)[O-] | NCF + O=C(O)OC[N+](=O)[O-] | 5.3 |